Calculated positions (Å), relaxed molecules. Atoms in the order of the SMILES, hydrogens last

C[S@@](=O)[C@H]1CC[C@@H](O)C1

atom	x (Å)	y (Å)	z (Å)
C1	-1.694	1.307	-1.957
S2	-1.837	0.358	-0.443
O3	-1.785	-1.081	-0.842
C4	-0.213	0.730	0.268
C5	-0.150	0.083	1.673
C6	1.215	-0.606	1.719
C7	1.413	-1.088	0.285
O8	0.651	-2.247	0.016
C9	0.949	0.113	-0.540
H10	-2.594	1.104	-2.532
H11	-1.642	2.365	-1.705
H12	-0.816	0.990	-2.513
H13	-0.155	1.818	0.318
H14	-0.296	0.816	2.464
H15	-0.935	-0.670	1.769
H16	1.997	0.114	1.973
H17	1.254	-1.429	2.430
H18	2.452	-1.341	0.079
H19	-0.232	-1.983	-0.291
H20	1.754	0.842	-0.624
H21	0.665	-0.197	-1.545

CC(C)c1ccc(C(C)(C)C)cc1

atom	x (Å)	y (Å)	z (Å)
C1	-0.498	1.226	-3.830
C2	-0.055	1.994	-2.586
C3	-0.993	3.170	-2.319
C4	0.051	1.087	-1.384
C5	-1.063	0.413	-0.879
C6	-0.958	-0.418	0.226
C7	0.265	-0.618	0.879
C8	0.338	-1.537	2.092
C9	1.753	-1.626	2.659
C10	-0.589	-1.007	3.191
C11	-0.109	-2.948	1.694
C12	1.374	0.053	0.371
C13	1.266	0.891	-0.739
H14	-0.500	1.878	-4.704
H15	0.162	0.384	-4.028
H16	-1.509	0.837	-3.701
H17	0.945	2.395	-2.773
H18	-2.012	2.818	-2.157
H19	-0.685	3.727	-1.434
H20	-1.007	3.851	-3.170
H21	-2.029	0.535	-1.355
H22	-1.846	-0.921	0.585
H23	1.756	-2.294	3.522
H24	2.453	-2.025	1.925
H25	2.115	-0.653	2.989
H26	-1.625	-0.974	2.857
H27	-0.539	-1.652	4.070
H28	-0.298	0.001	3.488
H29	-1.133	-2.952	1.322
H30	0.534	-3.351	0.912
H31	-0.061	-3.615	2.557
H32	2.343	-0.066	0.832
H33	2.149	1.399	-1.107